Enthalpies of isomers (calculated, gas phase, 298.15 K):

C13H14O3 (±1.1 kJ/mol):

| isomer | ΔH relative to the lowest isomer listed (kJ/mol) |
| --- | --- |
| CC(=O)C[C@H](C=O)/C=C\Oc1ccccc1 | 0 |
| CC(=O)C[C@H](C=O)/C=C/Oc1ccccc1 | 1 |

C6H7NO4S (±0.9 kJ/mol):

| isomer | ΔH relative to the lowest isomer listed (kJ/mol) |
| --- | --- |
| CS(=O)(=O)/C(=N/O)c1ccco1 | 0 |
| CS(=O)(=O)/C(=N\O)c1ccco1 | 13 |

C20H24OS (±1.3 kJ/mol):

| isomer | ΔH relative to the lowest isomer listed (kJ/mol) |
| --- | --- |
| C(#C[C@H]1C[C@H]2CCCC[C@H]2[C@H]2CSCO[C@@H]21)c1ccccc1 | 0 |
| C(#C[C@H]1C[C@@H]2CCCC[C@H]2[C@H]2CSCO[C@H]21)c1ccccc1 | 1 |
| C(#C[C@H]1C[C@H]2CCCC[C@H]2[C@H]2CSCO[C@H]21)c1ccccc1 | 12 |
| C(#C[C@H]1C[C@H]2CCCC[C@H]2[C@@H]2CSCO[C@@H]21)c1ccccc1 | 16 |

C11H20O (±0.9 kJ/mol):

| isomer | ΔH relative to the lowest isomer listed (kJ/mol) |
| --- | --- |
| C/C=C\[C@H]1C[C@@H](C(C)C)CCO1 | 0 |
| C/C=C/[C@H]1C[C@H](C(C)C)CCO1 | 5 |
| C/C=C\[C@H]1C[C@H](C(C)C)CCO1 | 9 |

C14H13F3 (±3 kJ/mol):

| isomer | ΔH relative to the lowest isomer listed (kJ/mol) |
| --- | --- |
| Cc1ccc([C@@H]2C=C[C@H](C(F)(F)F)C=C2)cc1 | 0 |
| FC(F)(F)[C@@H]1C=C[C@H](Cc2ccccc2)C=C1 | 8 |
| C=C(C)C1=C[C@H](c2ccc(C(F)(F)F)cc2)C1 | 101 |
| C=CCC1=C[C@H](c2ccc(C(F)(F)F)cc2)C1 | 133 |
| FC(F)(F)c1ccc([C@H]2C=C2C2CCC2)cc1 | 233 |
| FC(F)(F)c1ccc(C2=C[C@H]2C2CCC2)cc1 | 237 |

C7H13NO4 (±0.9 kJ/mol):

| isomer | ΔH relative to the lowest isomer listed (kJ/mol) |
| --- | --- |
| CCO[C@H]1CCN(C(=O)O)[C@@H]1O | 0 |
| CCO[C@H]1CCN(C(=O)O)[C@H]1O | 7 |

C8H16S2Si (±2 kJ/mol):

| isomer | ΔH relative to the lowest isomer listed (kJ/mol) |
| --- | --- |
| C=C[C@H](S/C=C\S)[Si](C)(C)C | 0 |
| CC#CCSSC[Si](C)(C)C | 27 |

C16H25N2O2P (±1.3 kJ/mol):

| isomer | ΔH relative to the lowest isomer listed (kJ/mol) |
| --- | --- |
| COC(=O)[C@H]1CC[C@H](C#N)[C@H](C(C)C)C[C@]1(C#N)P(C)C | 0 |
| COC(=O)[C@H]1CC[C@@H](C#N)[C@H](C(C)C)C[C@]1(C#N)P(C)C | 0 |
| COC(=O)[C@H]1CC[C@@H](C#N)[C@@H](C(C)C)C[C@]1(C#N)P(C)C | 5 |
| COC(=O)[C@H]1CC[C@H](C#N)[C@H](C(C)C)C[C@@]1(C#N)P(C)C | 6 |